Reaction energies (computed, gas phase, 298.15 K, ±0.7 kcal/mol):

reaction,type,reaction enthalpy (kcal/mol),ΔG (kcal/mol)
CP(C)C(O)(O)CC(F)(F)F + methane (C) = CCC(F)(F)F + CP(C)C(O)O,exchange of groups with methane,3.0,-0.2
CP(C)C(O)(O)CC(F)(F)F + methane (C) = CCC(O)(O)P(C)C + fluoroform (FC(F)F),exchange of groups with methane,7.0,4.7
CP(C)C(O)(O)CC(F)(F)F = CP(C)C(O)=CC(F)(F)F + water (O),loss of water,12.1,0.3
CP(C)C(O)(O)CC(F)(F)F + chlorine (ClCl) = CP(CCl)C(O)(O)CC(F)(F)F + hydrogen chloride (Cl),chlorination of a saturated carbon,-27.7,-26.7